## Reaction enthalpies from bond strengths, computed (gas phase, 298.15 K, bond dissociation enthalpies in kJ/mol, machine-learned potential, ±3 kJ/mol)

COC(=O)c1nc2ccc(CN)cc2[nH]1 + OO → NO + COC(=O)c1nc2ccc(CO)cc2[nH]1: ΔH -90.9 kJ/mol
  broken: N-C in COC(=O)c1nc2ccc(CN)cc2[nH]1 303.0, O-O in OO 209.5
  formed: N-O in NO 265.9, C-O in COC(=O)c1nc2ccc(CO)cc2[nH]1 337.5

COC(=O)c1nc2ccc(OC)cc2[nH]1 + ClCl → COc1ccc2nc(Cl)[nH]c2c1 + COC(=O)Cl: ΔH -66.7 kJ/mol
  broken: C-C in COC(=O)c1nc2ccc(OC)cc2[nH]1 464.2, Cl-Cl in ClCl 242.0
  formed: C-Cl in COc1ccc2nc(Cl)[nH]c2c1 413.2, C-Cl in COC(=O)Cl 359.7

COc1ccc2nc(C(F)(F)F)[nH]c2c1 + Br → CBr + Oc1ccc2nc(C(F)(F)F)[nH]c2c1: ΔH -22.0 kJ/mol
  broken: C-O in COc1ccc2nc(C(F)(F)F)[nH]c2c1 265.5, Br-H in Br 364.7
  formed: C-Br in CBr 293.5, O-H in Oc1ccc2nc(C(F)(F)F)[nH]c2c1 358.7